Conformers (calculated, gas phase, atoms numbered as in the SMILES, hydrogens last, ±0.1 kcal/mol)

COc1c[nH]cc1NS(=O)(=O)c1ccon1

conformer: shape, ΔE (kcal/mol)
1: C1-O2-C3-C4 -8°; C6-C7-N8-S9 82°; C7-N8-S9-O10 172°; N8-S9-C12-C13 96°, 0.00
2: C1-O2-C3-C4 5°; C6-C7-N8-S9 -52°; C7-N8-S9-O10 -174°; N8-S9-C12-C13 146°, 0.15
3: C1-O2-C3-C4 -4°; C6-C7-N8-S9 56°; C7-N8-S9-O10 173°; N8-S9-C12-C13 -136°, 0.17

CN(C)C[C@@H](O)CC1CC1

1: C1-N2-C4-C5 75°; N2-C4-C5-O6 51°; C4-C5-O6-H20 -33°; C4-C5-C7-C8 -58°; C5-C7-C8-C9 164°; hydrogen bond O6-H···N2 2.15 Å, 0.00
2: C1-N2-C4-C5 79°; N2-C4-C5-O6 52°; C4-C5-O6-H20 -35°; C4-C5-C7-C8 -56°; C5-C7-C8-C9 164°; hydrogen bond O6-H···N2 2.16 Å, 0.05
3: C1-N2-C4-C5 74°; N2-C4-C5-O6 50°; C4-C5-O6-H20 -32°; C4-C5-C7-C8 173°; C5-C7-C8-C9 155°; hydrogen bond O6-H···N2 2.14 Å, 0.25
4: C1-N2-C4-C5 -162°; N2-C4-C5-O6 52°; C4-C5-O6-H20 -34°; C4-C5-C7-C8 -54°; C5-C7-C8-C9 -79°; hydrogen bond O6-H···N2 2.18 Å, 0.93

O=C(O)CSCC1CC1

1: O1-C2-O3-H10 -2°; O1-C2-C4-S5 87°; C2-C4-S5-C6 -70°; C4-S5-C6-C7 -66°; S5-C6-C7-C8 164°, 0.00
2: O1-C2-O3-H10 -2°; O1-C2-C4-S5 87°; C2-C4-S5-C6 -64°; C4-S5-C6-C7 -58°; S5-C6-C7-C8 -143°, 1.06
3: O1-C2-O3-H10 0°; O1-C2-C4-S5 -9°; C2-C4-S5-C6 65°; C4-S5-C6-C7 56°; S5-C6-C7-C8 -95°, 1.22
4: O1-C2-O3-H10 2°; O1-C2-C4-S5 -86°; C2-C4-S5-C6 70°; C4-S5-C6-C7 174°; S5-C6-C7-C8 80°, 1.27
5: O1-C2-O3-H10 175°; O1-C2-C4-S5 -158°; C2-C4-S5-C6 80°; C4-S5-C6-C7 -63°; S5-C6-C7-C8 161°, 1.39

O=C(/C=C/F)OCc1ccccc1

1: O1-C2-C3-C4 0°; O1-C2-O6-C7 2°; C2-O6-C7-C8 87°; O6-C7-C8-C9 84°, 0.00
2: O1-C2-C3-C4 176°; O1-C2-O6-C7 -4°; C2-O6-C7-C8 -87°; O6-C7-C8-C9 93°, 0.43
3: O1-C2-C3-C4 0°; O1-C2-O6-C7 0°; C2-O6-C7-C8 180°; O6-C7-C8-C9 -89°, 0.59
4: O1-C2-C3-C4 0°; O1-C2-O6-C7 -1°; C2-O6-C7-C8 -179°; O6-C7-C8-C9 -128°, 0.72